Fish cut from copper, Cu36, calculated

Root-mean-square spreads of the atoms along three axes (Å): as cut 4.3 × 2.0 × 1.4, relaxed 2.8 × 1.8 × 1.6

Energy released: 11.3 eV, error not measured